## Conformers (computed, gas phase, atoms numbered as in the SMILES, hydrogens last, from a machine-learned potential, ±0.1 kcal/mol)

### N#Cc1ccc(CNC(=O)CB(O)O)cc1

conformer	shape	energy above the lowest (kcal/mol)
1	C5-C6-C7-N8 75°; C6-C7-N8-C9 -90°; C7-N8-C9-O10 -3°; N8-C9-C11-B12 -137°; C9-C11-B12-O13 -28°; hydrogen bond O13-H···O10 1.90 Å	0.00
2	C5-C6-C7-N8 60°; C6-C7-N8-C9 -96°; C7-N8-C9-O10 -2°; N8-C9-C11-B12 -135°; C9-C11-B12-O13 -26°; hydrogen bond O13-H···O10 1.89 Å	3.32
3	C5-C6-C7-N8 70°; C6-C7-N8-C9 -89°; C7-N8-C9-O10 -6°; N8-C9-C11-B12 -66°; C9-C11-B12-O13 -109°	4.26
4	C5-C6-C7-N8 71°; C6-C7-N8-C9 -89°; C7-N8-C9-O10 -8°; N8-C9-C11-B12 -69°; C9-C11-B12-O13 -104°	4.27

### N#Cc1ccc(CNC(=O)CC2CCC2)cc1

conformer	shape	energy above the lowest (kcal/mol)
1	C5-C6-C7-N8 -95°; C6-C7-N8-C9 -81°; C7-N8-C9-O10 -14°; N8-C9-C11-C12 -95°; C9-C11-C12-C13 69°	0.00
2	C5-C6-C7-N8 113°; C6-C7-N8-C9 90°; C7-N8-C9-O10 6°; N8-C9-C11-C12 107°; C9-C11-C12-C13 -70°	0.01
3	C5-C6-C7-N8 -114°; C6-C7-N8-C9 -92°; C7-N8-C9-O10 -5°; N8-C9-C11-C12 -115°; C9-C11-C12-C13 69°	0.03
4	C5-C6-C7-N8 64°; C6-C7-N8-C9 -92°; C7-N8-C9-O10 -3°; N8-C9-C11-C12 128°; C9-C11-C12-C13 -175°	0.47
5	C5-C6-C7-N8 79°; C6-C7-N8-C9 -84°; C7-N8-C9-O10 -12°; N8-C9-C11-C12 -85°; C9-C11-C12-C13 -167°	0.56

### N#Cc1ccc(CNC(=O)Cc2ccco2)cc1

conformer	shape	energy above the lowest (kcal/mol)
1	C5-C6-C7-N8 -113°; C6-C7-N8-C9 -93°; C7-N8-C9-O10 -4°; N8-C9-C11-C12 -25°; C9-C11-C12-C13 101°	0.00
2	C5-C6-C7-N8 38°; C6-C7-N8-C9 -101°; C7-N8-C9-O10 -15°; N8-C9-C11-C12 -69°; C9-C11-C12-C13 -95°	0.00
3	C5-C6-C7-N8 -108°; C6-C7-N8-C9 -90°; C7-N8-C9-O10 -4°; N8-C9-C11-C12 -23°; C9-C11-C12-C13 102°	0.03
4	C5-C6-C7-N8 -106°; C6-C7-N8-C9 -90°; C7-N8-C9-O10 -5°; N8-C9-C11-C12 -47°; C9-C11-C12-C13 -105°	0.04
5	C5-C6-C7-N8 -131°; C6-C7-N8-C9 -98°; C7-N8-C9-O10 -7°; N8-C9-C11-C12 -34°; C9-C11-C12-C13 110°	0.08

### NC(=O)CC(=O)NCC(=O)O

conformer	shape	energy above the lowest (kcal/mol)
1	H12-N1-C2-O3 170°; N1-C2-C4-C5 41°; C2-C4-C5-O6 -52°; C4-C5-N7-C8 178°; C5-N7-C8-C9 -179°; hydrogen bond N1-H···O6 2.01 Å	0.00
2	H12-N1-C2-O3 179°; N1-C2-C4-C5 143°; C2-C4-C5-O6 -155°; C4-C5-N7-C8 -176°; C5-N7-C8-C9 -77°; hydrogen bond N7-H···O3 1.91 Å; hydrogen bond O11-H···O6 1.76 Å	0.50
3	H12-N1-C2-O3 6°; N1-C2-C4-C5 124°; C2-C4-C5-O6 -139°; C4-C5-N7-C8 -170°; C5-N7-C8-C9 72°; hydrogen bond N7-H···O3 1.98 Å	0.74
4	H12-N1-C2-O3 169°; N1-C2-C4-C5 39°; C2-C4-C5-O6 -46°; C4-C5-N7-C8 168°; C5-N7-C8-C9 -76°; hydrogen bond N1-H···O6 1.99 Å	1.02
5	H12-N1-C2-O3 -1°; N1-C2-C4-C5 137°; C2-C4-C5-O6 -156°; C4-C5-N7-C8 169°; C5-N7-C8-C9 -76°; hydrogen bond N7-H···O3 1.95 Å	1.22

### NC(=O)CC(=O)NCC(F)F

conformer	shape	energy above the lowest (kcal/mol)
1	H12-N1-C2-O3 -2°; N1-C2-C4-C5 -132°; C2-C4-C5-O6 146°; C4-C5-N7-C8 -180°; C5-N7-C8-C9 -76°; hydrogen bond N7-H···O3 1.95 Å	0.00
2	H12-N1-C2-O3 177°; N1-C2-C4-C5 131°; C2-C4-C5-O6 -146°; C4-C5-N7-C8 180°; C5-N7-C8-C9 -80°; hydrogen bond N7-H···O3 1.98 Å	0.10
3	H12-N1-C2-O3 7°; N1-C2-C4-C5 42°; C2-C4-C5-O6 -53°; C4-C5-N7-C8 177°; C5-N7-C8-C9 -84°; hydrogen bond N1-H···O6 2.02 Å	0.35
4	H12-N1-C2-O3 -169°; N1-C2-C4-C5 -44°; C2-C4-C5-O6 53°; C4-C5-N7-C8 180°; C5-N7-C8-C9 -86°; hydrogen bond N1-H···O6 2.03 Å	0.41

### NC(=O)CC(=O)NCCO

conformer	shape	energy above the lowest (kcal/mol)
1	H11-N1-C2-O3 176°; N1-C2-C4-C5 134°; C2-C4-C5-O6 -148°; C4-C5-N7-C8 -176°; C5-N7-C8-C9 -66°; hydrogen bond N7-H···O3 1.94 Å; hydrogen bond O10-H···O6 1.85 Å	0.00
2	H11-N1-C2-O3 -178°; N1-C2-C4-C5 -135°; C2-C4-C5-O6 150°; C4-C5-N7-C8 -173°; C5-N7-C8-C9 -69°; hydrogen bond N7-H···O3 1.94 Å; hydrogen bond O10-H···O6 1.86 Å	0.01
3	H11-N1-C2-O3 -6°; N1-C2-C4-C5 -45°; C2-C4-C5-O6 58°; C4-C5-N7-C8 176°; C5-N7-C8-C9 67°; hydrogen bond N1-H···O6 2.05 Å; hydrogen bond O10-H···O6 1.88 Å	0.61
4	H11-N1-C2-O3 -170°; N1-C2-C4-C5 -43°; C2-C4-C5-O6 54°; C4-C5-N7-C8 177°; C5-N7-C8-C9 -101°; hydrogen bond N1-H···O6 2.00 Å	0.78